Bonds broken and formed (calculated, isolated molecules, 298.15 K, bond dissociation enthalpies in kcal/mol, from a machine-learned potential, ±0.5 kcal/mol):

CC(=O)OC=CB(O)O + [H][H] -> C + O=COC=CB(O)O
Broken: C-C in CC(=O)OC=CB(O)O 95.5, H-H in [H][H] 104.1
Formed: C-H in C 104.7, C-H in O=COC=CB(O)O 99.5
ΔH = 199.6 - 204.2 = -4.6 kcal/mol

CC(N)(Oc1cc(C(=O)O)c(O)nn1)S(N)(=O)=O + CCl -> COC(=O)c1cc(OC(C)(N)S(N)(=O)=O)nnc1O + Cl
Broken: O-H in CC(N)(Oc1cc(C(=O)O)c(O)nn1)S(N)(=O)=O 114.5, C-Cl in CCl 83.6
Formed: O-C in COC(=O)c1cc(OC(C)(N)S(N)(=O)=O)nnc1O 91.1, H-Cl in Cl 103.0
ΔH = 198.1 - 194.1 = 4.0 kcal/mol

COc1cnc[nH]1 + CCl -> COC + Clc1cnc[nH]1
Broken: O-C in COc1cnc[nH]1 106.7, C-Cl in CCl 83.6
Formed: O-C in COC 83.5, C-Cl in Clc1cnc[nH]1 100.9
ΔH = 190.3 - 184.4 = 5.9 kcal/mol